Geometry (calculated, isolated molecules, Å, at the energy minimum)

38
C13H22F2S
C -2.341 0.485 -1.100
H 2.926 1.099 1.616
C 1.846 1.274 1.679
C -1.030 -2.173 -0.469
H 1.971 3.291 0.877
F -0.209 -2.675 -3.164
H -4.188 -0.281 -0.280
H 1.500 -0.488 2.925
F -0.151 -0.549 -3.668
H -2.569 1.522 -0.838
H -2.864 -0.252 0.876
S -2.839 -2.181 -0.550
C 1.692 -0.733 0.118
H 1.342 -1.384 0.923
C 1.248 0.701 0.385
C 1.630 2.781 1.779
H 2.783 -0.791 0.125
H -1.780 -1.480 -3.010
C -0.712 -1.455 -2.817
C -0.820 0.303 -1.033
C 1.175 -1.232 -1.226
H 1.630 -0.634 -2.020
H -2.699 0.335 -2.120
H 1.635 1.317 -0.438
H -0.624 1.787 0.492
C -3.116 -0.436 -0.168
C 1.340 0.590 2.945
H -0.716 -3.175 -0.761
H 0.576 3.020 1.925
H -0.381 0.958 -1.791
H -0.693 0.157 1.127
C -0.275 0.766 0.322
H 2.177 3.193 2.627
C -0.354 -1.132 -1.371
H 1.861 0.984 3.818
H -0.729 -2.023 0.567
H 1.483 -2.265 -1.392
H 0.275 0.773 3.092

Structure: CC(C)[C@H]1CC[C@@]2(C(F)F)CSCC[C@H]2C1

14
C5H6ClNO
C -1.487 0.083 -0.824
H 1.372 -1.248 -0.384
N 0.511 -0.741 -0.288
H -2.439 0.218 -1.307
C 0.280 0.312 0.576
O -0.480 -1.838 -2.069
H 0.842 1.500 2.220
H -1.277 -1.796 -2.601
H 1.542 -0.129 2.252
C -0.545 -0.862 -1.133
C -0.949 0.833 0.266
Cl 2.800 1.312 0.910
H -1.419 1.658 0.772
C 1.247 0.698 1.613

Structure: Oc1ccc(CCl)[nH]1